Bond lengths and angles, computed (gas phase, atoms numbered as in the SMILES, hydrogens last):

**CS(=O)(=O)c1ccc2conc2c1**

{"bond": "C1-S2", "length_angstrom": 1.766}
{"bond": "S2=O3", "length_angstrom": 1.433}
{"bond": "S2=O4", "length_angstrom": 1.432}
{"bond": "S2-C5", "length_angstrom": 1.770}
{"bond": "C5:C6", "length_angstrom": 1.438}
{"bond": "C6:C7", "length_angstrom": 1.361}
{"bond": "C7:C8", "length_angstrom": 1.425}
{"bond": "C8:C9", "length_angstrom": 1.368}
{"bond": "C9:O10", "length_angstrom": 1.336}
{"bond": "O10:N11", "length_angstrom": 1.385}
{"bond": "N11:C12", "length_angstrom": 1.322}
{"bond": "C12:C13", "length_angstrom": 1.425}
{"bond": "C13:C5", "length_angstrom": 1.361}
{"bond": "C12:C8", "length_angstrom": 1.429}

{"angle": "C1-S2-O3", "value_degrees": 107.9}
{"angle": "C1-S2-O4", "value_degrees": 107.9}
{"angle": "C1-S2-C5", "value_degrees": 102.9}
{"angle": "O3-S2-O4", "value_degrees": 120.9}
{"angle": "O3-S2-C5", "value_degrees": 107.7}
{"angle": "O4-S2-C5", "value_degrees": 108.1}
{"angle": "S2-C5-C6", "value_degrees": 118.0}
{"angle": "S2-C5-C13", "value_degrees": 118.3}
{"angle": "C6-C5-C13", "value_degrees": 123.7}
{"angle": "C5-C6-C7", "value_degrees": 120.7}
{"angle": "C6-C7-C8", "value_degrees": 117.8}
{"angle": "C7-C8-C9", "value_degrees": 136.4}
{"angle": "C7-C8-C12", "value_degrees": 120.7}
{"angle": "C9-C8-C12", "value_degrees": 102.9}

**CS(=O)(=O)c1ccc2nc(O)ccc2c1S(C)(=O)=O**

{"bond": "C1-S2", "length_angstrom": 1.762}
{"bond": "S2=O3", "length_angstrom": 1.432}
{"bond": "S2=O4", "length_angstrom": 1.435}
{"bond": "S2-C5", "length_angstrom": 1.807}
{"bond": "C5:C6", "length_angstrom": 1.409}
{"bond": "C6:C7", "length_angstrom": 1.368}
{"bond": "C7:C8", "length_angstrom": 1.405}
{"bond": "C8:N9", "length_angstrom": 1.366}
{"bond": "N9:C10", "length_angstrom": 1.299}
{"bond": "C10-O11", "length_angstrom": 1.341}
{"bond": "C10:C12", "length_angstrom": 1.417}
{"bond": "C12:C13", "length_angstrom": 1.360}
{"bond": "C13:C14", "length_angstrom": 1.432}
{"bond": "C14:C15", "length_angstrom": 1.430}
{"bond": "C15-S16", "length_angstrom": 1.803}
{"bond": "S16-C17", "length_angstrom": 1.760}
{"bond": "S16=O18", "length_angstrom": 1.433}
{"bond": "S16=O19", "length_angstrom": 1.430}
{"bond": "C15:C5", "length_angstrom": 1.394}
{"bond": "C14:C8", "length_angstrom": 1.422}

{"angle": "C1-S2-O3", "value_degrees": 110.8}
{"angle": "C1-S2-O4", "value_degrees": 106.1}
{"angle": "C1-S2-C5", "value_degrees": 106.9}
{"angle": "O3-S2-O4", "value_degrees": 118.6}
{"angle": "O3-S2-C5", "value_degrees": 108.7}
{"angle": "O4-S2-C5", "value_degrees": 105.1}
{"angle": "S2-C5-C6", "value_degrees": 112.2}
{"angle": "S2-C5-C15", "value_degrees": 127.3}
{"angle": "C6-C5-C15", "value_degrees": 120.0}
{"angle": "C5-C6-C7", "value_degrees": 121.0}
{"angle": "C6-C7-C8", "value_degrees": 120.4}
{"angle": "C7-C8-N9", "value_degrees": 116.7}
{"angle": "C7-C8-C14", "value_degrees": 119.9}
{"angle": "N9-C8-C14", "value_degrees": 123.4}

**CS(=O)(=O)c1ccc2ncc3n[nH]c(C(=O)O)c3c2c1O**

{"bond": "C1-S2", "length_angstrom": 1.763}
{"bond": "S2=O3", "length_angstrom": 1.450}
{"bond": "S2=O4", "length_angstrom": 1.427}
{"bond": "S2-C5", "length_angstrom": 1.754}
{"bond": "C5:C6", "length_angstrom": 1.403}
{"bond": "C6:C7", "length_angstrom": 1.369}
{"bond": "C7:C8", "length_angstrom": 1.408}
{"bond": "C8:N9", "length_angstrom": 1.387}
{"bond": "N9:C10", "length_angstrom": 1.294}
{"bond": "C10:C11", "length_angstrom": 1.421}
{"bond": "C11:N12", "length_angstrom": 1.340}
{"bond": "N12:N13", "length_angstrom": 1.316}
{"bond": "N13:C14", "length_angstrom": 1.357}
{"bond": "C14-C15", "length_angstrom": 1.499}
{"bond": "C15=O16", "length_angstrom": 1.208}
{"bond": "C15-O17", "length_angstrom": 1.317}
{"bond": "C14:C18", "length_angstrom": 1.412}
{"bond": "C18:C19", "length_angstrom": 1.450}
{"bond": "C19:C20", "length_angstrom": 1.412}
{"bond": "C20-O21", "length_angstrom": 1.353}
{"bond": "C20:C5", "length_angstrom": 1.392}
{"bond": "C19:C8", "length_angstrom": 1.422}
{"bond": "C18:C11", "length_angstrom": 1.421}

{"angle": "C1-S2-O3", "value_degrees": 107.0}
{"angle": "C1-S2-O4", "value_degrees": 108.3}
{"angle": "C1-S2-C5", "value_degrees": 104.3}
{"angle": "O3-S2-O4", "value_degrees": 119.6}
{"angle": "O3-S2-C5", "value_degrees": 107.2}
{"angle": "O4-S2-C5", "value_degrees": 109.4}
{"angle": "S2-C5-C6", "value_degrees": 117.7}
{"angle": "S2-C5-C20", "value_degrees": 121.4}
{"angle": "C6-C5-C20", "value_degrees": 121.0}
{"angle": "C5-C6-C7", "value_degrees": 119.3}
{"angle": "C6-C7-C8", "value_degrees": 120.7}
{"angle": "C7-C8-N9", "value_degrees": 114.4}
{"angle": "C7-C8-C19", "value_degrees": 120.8}
{"angle": "N9-C8-C19", "value_degrees": 124.8}

**CS(=O)(=O)c1ccc2ncncc2c1C(=O)O**

{"bond": "C1-S2", "length_angstrom": 1.762}
{"bond": "S2=O3", "length_angstrom": 1.433}
{"bond": "S2=O4", "length_angstrom": 1.432}
{"bond": "S2-C5", "length_angstrom": 1.779}
{"bond": "C5:C6", "length_angstrom": 1.414}
{"bond": "C6:C7", "length_angstrom": 1.369}
{"bond": "C7:C8", "length_angstrom": 1.413}
{"bond": "C8:N9", "length_angstrom": 1.362}
{"bond": "N9:C10", "length_angstrom": 1.308}
{"bond": "C10:N11", "length_angstrom": 1.362}
{"bond": "N11:C12", "length_angstrom": 1.309}
{"bond": "C12:C13", "length_angstrom": 1.419}
{"bond": "C13:C14", "length_angstrom": 1.419}
{"bond": "C14-C15", "length_angstrom": 1.501}
{"bond": "C15=O16", "length_angstrom": 1.203}
{"bond": "C15-O17", "length_angstrom": 1.336}
{"bond": "C14:C5", "length_angstrom": 1.377}
{"bond": "C13:C8", "length_angstrom": 1.411}

{"angle": "C1-S2-O3", "value_degrees": 108.5}
{"angle": "C1-S2-O4", "value_degrees": 108.2}
{"angle": "C1-S2-C5", "value_degrees": 103.9}
{"angle": "O3-S2-O4", "value_degrees": 120.6}
{"angle": "O3-S2-C5", "value_degrees": 107.4}
{"angle": "O4-S2-C5", "value_degrees": 107.0}
{"angle": "S2-C5-C6", "value_degrees": 117.5}
{"angle": "S2-C5-C14", "value_degrees": 121.1}
{"angle": "C6-C5-C14", "value_degrees": 121.3}
{"angle": "C5-C6-C7", "value_degrees": 120.5}
{"angle": "C6-C7-C8", "value_degrees": 119.7}
{"angle": "C7-C8-N9", "value_degrees": 119.0}
{"angle": "C7-C8-C13", "value_degrees": 119.8}
{"angle": "N9-C8-C13", "value_degrees": 121.2}

**CS(=O)(=O)c1ccc2nnn(C(=O)c3ccno3)c2c1**

{"bond": "C1-S2", "length_angstrom": 1.766}
{"bond": "S2=O3", "length_angstrom": 1.431}
{"bond": "S2=O4", "length_angstrom": 1.432}
{"bond": "S2-C5", "length_angstrom": 1.774}
{"bond": "C5:C6", "length_angstrom": 1.409}
{"bond": "C6:C7", "length_angstrom": 1.380}
{"bond": "C7:C8", "length_angstrom": 1.396}
{"bond": "C8:N9", "length_angstrom": 1.385}
{"bond": "N9:N10", "length_angstrom": 1.277}
{"bond": "N10:N11", "length_angstrom": 1.375}
{"bond": "N11-C12", "length_angstrom": 1.409}
{"bond": "C12=O13", "length_angstrom": 1.203}
{"bond": "C12-C14", "length_angstrom": 1.475}
{"bond": "C14:C15", "length_angstrom": 1.361}
{"bond": "C15:C16", "length_angstrom": 1.416}
{"bond": "C16:N17", "length_angstrom": 1.309}
{"bond": "N17:O18", "length_angstrom": 1.378}
{"bond": "N11:C19", "length_angstrom": 1.376}
{"bond": "C19:C20", "length_angstrom": 1.395}
{"bond": "C20:C5", "length_angstrom": 1.385}
{"bond": "C19:C8", "length_angstrom": 1.394}
{"bond": "O18:C14", "length_angstrom": 1.347}

{"angle": "C1-S2-O3", "value_degrees": 107.9}
{"angle": "C1-S2-O4", "value_degrees": 107.9}
{"angle": "C1-S2-C5", "value_degrees": 103.1}
{"angle": "O3-S2-O4", "value_degrees": 121.0}
{"angle": "O3-S2-C5", "value_degrees": 107.9}
{"angle": "O4-S2-C5", "value_degrees": 107.6}
{"angle": "S2-C5-C6", "value_degrees": 118.3}
{"angle": "S2-C5-C20", "value_degrees": 118.0}
{"angle": "C6-C5-C20", "value_degrees": 123.7}
{"angle": "C5-C6-C7", "value_degrees": 120.4}
{"angle": "C6-C7-C8", "value_degrees": 116.8}
{"angle": "C7-C8-N9", "value_degrees": 129.4}
{"angle": "C7-C8-C19", "value_degrees": 121.8}
{"angle": "N9-C8-C19", "value_degrees": 108.8}

**CS(=O)(=O)c1ccc2nonc2n1**

{"bond": "C1-S2", "length_angstrom": 1.758}
{"bond": "S2=O3", "length_angstrom": 1.432}
{"bond": "S2=O4", "length_angstrom": 1.432}
{"bond": "S2-C5", "length_angstrom": 1.789}
{"bond": "C5:C6", "length_angstrom": 1.444}
{"bond": "C6:C7", "length_angstrom": 1.358}
{"bond": "C7:C8", "length_angstrom": 1.424}
{"bond": "C8:N9", "length_angstrom": 1.314}
{"bond": "N9:O10", "length_angstrom": 1.370}
{"bond": "O10:N11", "length_angstrom": 1.359}
{"bond": "N11:C12", "length_angstrom": 1.316}
{"bond": "C12:N13", "length_angstrom": 1.366}
{"bond": "N13:C5", "length_angstrom": 1.298}
{"bond": "C12:C8", "length_angstrom": 1.420}

{"angle": "C1-S2-O3", "value_degrees": 109.5}
{"angle": "C1-S2-O4", "value_degrees": 109.5}
{"angle": "C1-S2-C5", "value_degrees": 104.2}
{"angle": "O3-S2-O4", "value_degrees": 119.8}
{"angle": "O3-S2-C5", "value_degrees": 106.4}
{"angle": "O4-S2-C5", "value_degrees": 106.4}
{"angle": "S2-C5-C6", "value_degrees": 115.1}
{"angle": "S2-C5-N13", "value_degrees": 117.5}
{"angle": "C6-C5-N13", "value_degrees": 127.4}
{"angle": "C5-C6-C7", "value_degrees": 119.8}
{"angle": "C6-C7-C8", "value_degrees": 115.3}
{"angle": "C7-C8-N9", "value_degrees": 131.3}
{"angle": "C7-C8-C12", "value_degrees": 119.8}
{"angle": "N9-C8-C12", "value_degrees": 109.0}